Tautomers, calculated (gas phase, 298.15 K, ±0.013 eV):

tautomer A	tautomer B	ΔH (A to B) (eV)	ΔG (A to B) (eV)
CN=C(O)N[SiH3]	CNC(=O)N[SiH3]	-0.713	-0.725
CNC(O)=N[SiH3]	CNC(=O)N[SiH3]	-0.665	-0.657